**Reaction enthalpies from bond strengths (computed, isolated molecules, 298.15 K, bond dissociation enthalpies in kJ/mol, machine-learned potential, ±2 kJ/mol)**

Cc1cocc1Cc1ccccc1 + hydrogen fluoride, F -> Fc1cocc1Cc1ccccc1 + methane, C; broken C-C in Cc1cocc1Cc1ccccc1 464.9, F-H in hydrogen fluoride, F 570.3; formed C-F in Fc1cocc1Cc1ccccc1 530.1, C-H in methane, C 438.0; ΔH 1035.2 - 968.1 = 67.1 kJ/mol

C=CCC(C)(C)Cc1ccccc1 + hydrogen chloride, Cl -> vinyl chloride, C=CCl + CC(C)(C)Cc1ccccc1; broken C-C in C=CCC(C)(C)Cc1ccccc1 420.9, Cl-H in hydrogen chloride, Cl 431.1; formed C-Cl in vinyl chloride, C=CCl 396.0, C-H in CC(C)(C)Cc1ccccc1 427.8; ΔH 852.0 - 823.8 = 28.2 kJ/mol

CC(=O)c1cc(C(C)(C)C)[nH]n1 + methane, C -> neopentane, CC(C)(C)C + CC(=O)c1cc[nH]n1; broken C-C in CC(=O)c1cc(C(C)(C)C)[nH]n1 453.0, C-H in methane, C 438.0; formed C-C in neopentane, CC(C)(C)C 366.4, C-H in CC(=O)c1cc[nH]n1 501.4; ΔH 891.0 - 867.8 = 23.2 kJ/mol

CSC(NC(C)=O)NC(=O)c1ccccc1 + hydrogen chloride, Cl -> O=C(Cl)c1ccccc1 + CSC(N)NC(C)=O; broken C-N in CSC(NC(C)=O)NC(=O)c1ccccc1 399.0, Cl-H in hydrogen chloride, Cl 431.1; formed C-Cl in O=C(Cl)c1ccccc1 351.5, N-H in CSC(N)NC(C)=O 420.3; ΔH 830.1 - 771.8 = 58.3 kJ/mol